## Computed conformers of C=CCC(=O)[C@H]1SN[C@H](N(C)C)[C@@]1(C)O[C@@H](CN)SC (isolated molecules, atoms numbered as in the SMILES, hydrogens last, machine-learned potential, ±0.004 eV)

conformer	shape	relative energy (eV)
1	C1-C2-C3-C4 -124°; C2-C3-C4-O5 3°; C3-C4-C6-S7 163°; N8-C9-N10-C11 -50°; C9-C13-O15-C16 65°	0.000
2	C1-C2-C3-C4 -137°; C2-C3-C4-O5 -91°; C3-C4-C6-S7 -77°; N8-C9-N10-C11 -177°; C9-C13-O15-C16 -180°	0.013
3	C1-C2-C3-C4 -117°; C2-C3-C4-O5 -111°; C3-C4-C6-S7 116°; N8-C9-N10-C11 86°; C9-C13-O15-C16 -69°	0.030
4	C1-C2-C3-C4 134°; C2-C3-C4-O5 32°; C3-C4-C6-S7 -48°; N8-C9-N10-C11 87°; C9-C13-O15-C16 -77°	0.112
5	C1-C2-C3-C4 10°; C2-C3-C4-O5 31°; C3-C4-C6-S7 -23°; N8-C9-N10-C11 73°; C9-C13-O15-C16 -21°	0.187